Distorted molecules: calculated forces (eV/Å, ±0.009) and positions (Å); atoms in the order of the SMILES, hydrogens last

C=C[C@@H](C)OC(=O)CC=O:

Energy above the relaxed shape: 7.68 eV

20
forces, positions
C -4.86 4.84 -4.65 1.92 1.07 1.88
C 0.18 -2.04 0.97 0.80 1.52 1.14
C 4.25 2.84 -3.22 -0.55 0.65 1.05
C -2.89 -5.24 4.86 -1.68 1.52 1.32
O -1.27 -0.47 1.13 -0.52 0.30 -0.40
C 1.03 3.42 -3.20 -0.09 -0.97 -0.63
O 0.14 -1.95 1.12 0.48 -1.62 0.17
C -7.09 -20.34 12.18 -0.15 -1.11 -2.17
C 4.21 22.95 -20.95 0.43 -2.70 -2.54
O -2.50 -2.58 3.73 1.14 -2.59 -3.61
H -0.03 -3.50 2.20 1.87 0.23 2.41
H 2.26 0.93 0.35 2.61 1.82 1.99
H 0.95 -1.23 1.55 0.66 2.43 0.44
H -0.37 -1.14 1.59 -0.40 -0.27 1.50
H -0.04 3.74 -2.65 -1.92 2.31 0.79
H 0.00 0.18 -1.30 -1.65 1.74 2.43
H 1.21 0.92 0.10 -2.63 0.86 1.24
H 5.17 14.56 -10.11 0.05 -0.43 -2.62
H 0.78 0.79 -0.36 -1.25 -1.36 -2.26
H -1.14 -16.67 16.65 0.40 -3.24 -1.95

C=NOC(=O)Cc1ccc(OC)cc1:

Energy above the relaxed shape: 0.41 eV

25
forces, positions
C -2.39 -1.36 -1.01 3.66 1.40 -1.06
N 1.69 0.75 0.78 2.60 0.83 -1.58
O 1.51 0.20 0.79 1.75 1.83 -2.12
C -2.18 0.76 -1.56 0.59 1.36 -2.58
O 0.70 -1.21 0.76 -0.13 2.18 -3.12
C 0.29 0.16 -0.70 0.25 -0.11 -2.42
C -0.63 1.27 -0.19 -0.19 -0.42 -1.03
C -1.40 0.53 -0.12 -1.26 0.28 -0.46
C 1.81 -1.17 -0.43 -1.69 0.02 0.86
C -1.44 1.28 -0.29 -0.94 -0.93 1.63
O 0.99 -0.47 -1.55 -1.27 -1.22 2.95
C -0.36 0.20 0.37 -2.39 -0.57 3.48
C -0.98 -0.29 2.77 0.15 -1.58 1.03
C 2.26 -1.73 -0.69 0.50 -1.29 -0.24
H 0.21 0.82 0.00 3.78 2.45 -1.05
H 0.30 -0.19 0.13 4.36 0.72 -0.63
H -0.02 -0.04 0.22 1.12 -0.70 -2.71
H -0.09 0.21 0.12 -0.53 -0.33 -3.16
H 0.88 -0.97 0.85 -1.85 1.02 -1.08
H -0.43 0.31 0.23 -2.53 0.53 1.26
H 0.15 -0.16 -0.10 -3.32 -0.77 2.95
H 0.02 0.23 0.06 -2.24 0.51 3.50
H -0.14 0.08 0.11 -2.46 -0.94 4.49
H 0.10 0.20 -0.57 0.66 -2.29 1.69
H -0.85 0.60 0.00 1.40 -1.82 -0.62

C=C[C@@H](OC(C)=O)S/C=C\N:

Energy above the relaxed shape: 0.35 eV

22
forces, positions
C 1.04 2.03 1.78 2.77 -0.67 -0.74
C 2.46 -0.66 -1.60 2.11 0.14 0.15
C -1.61 -1.33 -0.86 0.68 0.20 0.27
O -1.68 0.26 0.55 0.37 0.12 1.64
C 1.23 -0.58 0.05 -0.93 -0.27 1.93
C -1.01 0.71 1.48 -1.15 -0.27 3.39
O -0.05 0.30 -0.55 -1.71 -0.70 1.13
S 0.13 -0.28 0.66 -0.07 1.74 -0.47
C 0.99 0.82 -1.71 -0.08 1.31 -2.14
C -0.44 -0.71 0.93 -0.89 0.40 -2.71
N 0.13 0.14 -0.27 -1.72 -0.44 -1.99
H -0.79 -0.83 -0.73 2.26 -1.35 -1.36
H -1.24 -0.06 0.26 3.88 -0.60 -0.86
H -0.08 -0.17 -0.08 2.67 0.86 0.75
H 0.47 0.92 0.27 0.19 -0.68 -0.24
H 0.78 0.37 -0.47 -2.16 -0.65 3.66
H -0.13 -0.45 -0.32 -1.02 0.74 3.81
H 0.35 -0.25 -0.11 -0.43 -0.88 3.91
H -0.73 -0.58 0.82 0.62 1.86 -2.82
H 0.14 0.26 -0.16 -0.86 0.16 -3.76
H 0.06 0.12 0.25 -1.89 -0.23 -1.02
H -0.04 -0.02 -0.20 -2.49 -0.87 -2.46